# Proton affinities, calculated (gas phase, 298.15 K, ±2 kJ/mol)

## CC(C)(C)c1ccncc1S(C)(=O)=O

ion formed	atom	proton affinity (kJ/mol)
CC(C)(C)c1cc[nH+]cc1S(C)(=O)=O	N	925.3
CC(C)(C)c1ccncc1S(C)(=O)=[OH+]	O	821.0

## OCCC1(O)CCO1

ion formed	atom	proton affinity (kJ/mol)
OCCC1(O)CC[OH+]1	O	884.2
OCCC1([OH2+])CCO1	O	859.5
OC1(CC[OH2+])CCO1	O	858.6